Tautomeric equilibria, computed (gas phase, 298.15 K, ±0.4 kcal/mol)

| tautomer A | tautomer B | ΔH (A to B) (kcal/mol) | ΔG (A to B) (kcal/mol) | B at equilibrium (%) |
| --- | --- | --- | --- | --- |
| CC(=O)OC=CN=[N+]=[N-] | C=C(O)OC=CN=[N+]=[N-] | 26.5 | 27.1 | <1 |